Conformers, calculated (isolated molecules, atoms numbered as in the SMILES, hydrogens last, ±0.004 eV)

C#CCCNc1ccccc1S(=O)(=O)NCS[C@]12CCC[C@H]1CC2

conformer	shape	relative energy (eV)
1	C2-C3-C4-N5 56°; C3-C4-N5-C6 179°; C4-N5-C6-C7 -10°; C10-C11-S12-O13 3°; C11-S12-N15-C16 61°; hydrogen bond N5-H···O14 2.07 Å	0.000
2	C2-C3-C4-N5 -179°; C3-C4-N5-C6 -177°; C4-N5-C6-C7 -10°; C10-C11-S12-O13 5°; C11-S12-N15-C16 63°; hydrogen bond N5-H···O14 2.02 Å	0.043
3	C2-C3-C4-N5 57°; C3-C4-N5-C6 71°; C4-N5-C6-C7 14°; C10-C11-S12-O13 -6°; C11-S12-N15-C16 -61°; hydrogen bond N5-H···O14 2.02 Å	0.133
4	C2-C3-C4-N5 57°; C3-C4-N5-C6 180°; C4-N5-C6-C7 -9°; C10-C11-S12-O13 136°; C11-S12-N15-C16 62°; hydrogen bond N5-H···O13 2.07 Å	0.141
5	C2-C3-C4-N5 -59°; C3-C4-N5-C6 -71°; C4-N5-C6-C7 -13°; C10-C11-S12-O13 140°; C11-S12-N15-C16 60°; hydrogen bond N5-H···O13 2.02 Å	0.165

C#CCCO[C@]1(P(C)C)CC[C@H]([C@H](O)c2cnncc2Br)C1

conformer	shape	relative energy (eV)
1	C2-C3-C4-O5 178°; C3-C4-O5-C6 -108°; C4-O5-C6-P7 68°; O5-C6-P7-C8 -90°; C11-C12-C13-O14 -62°; hydrogen bond O14-H···O5 1.81 Å	0.000
2	C2-C3-C4-O5 178°; C3-C4-O5-C6 173°; C4-O5-C6-P7 172°; O5-C6-P7-C8 -56°; C11-C12-C13-O14 -63°	0.030
3	C2-C3-C4-O5 -69°; C3-C4-O5-C6 159°; C4-O5-C6-P7 58°; O5-C6-P7-C8 174°; C11-C12-C13-O14 180°	0.064
4	C2-C3-C4-O5 -177°; C3-C4-O5-C6 -160°; C4-O5-C6-P7 -178°; O5-C6-P7-C8 47°; C11-C12-C13-O14 -174°	0.115
5	C2-C3-C4-O5 -180°; C3-C4-O5-C6 171°; C4-O5-C6-P7 54°; O5-C6-P7-C8 170°; C11-C12-C13-O14 -180°	0.124

C#CCCO[C@]1(P(C)C)CC[C@@H]([C@H](O)c2cnncc2Br)C1

conformer	shape	relative energy (eV)
1	C2-C3-C4-O5 -66°; C3-C4-O5-C6 148°; C4-O5-C6-P7 61°; O5-C6-P7-C8 73°; C11-C12-C13-O14 -58°	0.000
2	C2-C3-C4-O5 179°; C3-C4-O5-C6 165°; C4-O5-C6-P7 58°; O5-C6-P7-C8 72°; C11-C12-C13-O14 179°	0.018
3	C2-C3-C4-O5 -178°; C3-C4-O5-C6 -158°; C4-O5-C6-P7 -69°; O5-C6-P7-C8 71°; C11-C12-C13-O14 -64°	0.052
4	C2-C3-C4-O5 -64°; C3-C4-O5-C6 169°; C4-O5-C6-P7 71°; O5-C6-P7-C8 175°; C11-C12-C13-O14 -64°	0.056
5	C2-C3-C4-O5 64°; C3-C4-O5-C6 174°; C4-O5-C6-P7 56°; O5-C6-P7-C8 -97°; C11-C12-C13-O14 -64°	0.077